# Calculated geometry and vibrations (isolated molecules, Å, at the energy minimum)

## CCOc1ccc(/C=N\O)nc1, C8H10N2O2

22
CCOc1ccc(/C=N\O)nc1 C8H10N2O2
C -0.247 3.255 2.398
C 0.037 2.366 1.216
O -0.393 1.051 1.562
C -0.234 0.082 0.634
C -0.659 -1.201 0.989
C -0.520 -2.225 0.080
C 0.041 -1.959 -1.177
C 0.190 -3.043 -2.149
N 0.670 -3.018 -3.344
O 1.123 -1.820 -3.825
N 0.446 -0.728 -1.510
C 0.314 0.270 -0.631
H -1.311 3.262 2.622
H 0.291 2.904 3.276
H 0.070 4.273 2.179
H -0.505 2.703 0.329
H 1.105 2.347 0.983
H -1.086 -1.360 1.969
H -0.840 -3.228 0.324
H -0.147 -4.025 -1.842
H 0.995 -1.145 -3.122
H 0.660 1.238 -0.962

Vibrational wavenumbers, cm⁻¹: 52, 76, 120, 124, 141, 218, 254, 307, 317, 359, 418, 449, 509, 531, 582, 651, 706, 761, 814, 838, 841, 847, 888, 905, 909, 946, 987, 991, 1040, 1089, 1144, 1150, 1189, 1233, 1281, 1313, 1314, 1331, 1373, 1407, 1414, 1438, 1494, 1510, 1526, 1539, 1570, 1611, 1642, 1652, 3021, 3056, 3067, 3138, 3144, 3178, 3197, 3211, 3213, 3362
Zero-point energy: 463 kJ/mol
Entropy at 298.15 K (vibrations below 60 cm^-1 counted as 60): 432.9 J/(mol K)
Rotational constants (GHz): 2.754, 0.427, 0.372

## CCOc1ccc(/C=N/O/C=N/O)nc1, C9H11N3O3

26
CCOc1ccc(/C=N/O/C=N/O)nc1 C9H11N3O3
C -0.841 4.870 -2.513
C -0.529 3.953 -1.358
O -0.567 2.620 -1.859
C -0.316 1.618 -0.988
C -0.352 0.320 -1.502
C -0.106 -0.739 -0.656
C 0.173 -0.474 0.690
C 0.445 -1.534 1.663
N 0.448 -2.758 1.297
O 0.730 -3.578 2.403
C 0.748 -4.875 2.009
N 0.963 -5.749 2.901
O 0.951 -7.025 2.303
N 0.209 0.762 1.188
C -0.029 1.789 0.365
H -0.827 5.906 -2.180
H -1.825 4.647 -2.919
H -0.103 4.748 -3.302
H -1.265 4.062 -0.557
H 0.462 4.158 -0.946
H -0.574 0.175 -2.549
H -0.124 -1.758 -1.010
H 0.641 -1.241 2.689
H 0.578 -5.071 0.958
H 1.098 -7.598 3.058
H 0.012 2.770 0.814

Vibrational wavenumbers, cm⁻¹: 22, 49, 52, 59, 101, 120, 139, 172, 201, 228, 245, 256, 300, 344, 357, 388, 391, 445, 454, 545, 559, 579, 638, 680, 766, 810, 838, 860, 893, 911, 936, 945, 968, 978, 995, 1030, 1036, 1087, 1136, 1150, 1188, 1212, 1248, 1276, 1283, 1312, 1313, 1324, 1370, 1406, 1422, 1433, 1440, 1494, 1510, 1525, 1538, 1613, 1641, 1664, 1723, 3021, 3055, 3066, 3137, 3142, 3161, 3190, 3203, 3204, 3218, 3858
Zero-point energy: 525 kJ/mol
Entropy at 298.15 K (vibrations below 60 cm^-1 counted as 60): 516.9 J/(mol K)
Rotational constants (GHz): 3.689, 0.158, 0.152

## CCOc1ccc(/C=N/O/C=N\O)nc1, C9H11N3O3

26
CCOc1ccc(/C=N/O/C=N\O)nc1 C9H11N3O3
C -1.972 4.913 1.521
C -1.342 3.875 0.629
O -1.249 2.668 1.382
C -0.720 1.590 0.761
C -0.646 0.412 1.507
C -0.119 -0.717 0.920
C 0.326 -0.641 -0.405
C 0.900 -1.787 -1.112
N 1.024 -2.913 -0.523
O 1.600 -3.843 -1.412
C 1.744 -5.036 -0.790
N 2.243 -6.060 -1.350
O 2.613 -5.781 -2.675
N 0.261 0.481 -1.123
C -0.251 1.575 -0.552
H -1.363 5.074 2.408
H -2.062 5.856 0.984
H -2.964 4.595 1.834
H -0.342 4.183 0.311
H -1.949 3.701 -0.262
H -1.005 0.411 2.526
H -0.043 -1.649 1.459
H 1.214 -1.642 -2.140
H 1.412 -5.099 0.234
H 2.968 -6.624 -2.961
H -0.281 2.459 -1.172

Vibrational wavenumbers, cm⁻¹: 27, 42, 57, 62, 110, 122, 142, 166, 183, 237, 256, 275, 324, 386, 393, 395, 450, 455, 538, 545, 561, 612, 650, 759, 766, 814, 838, 860, 880, 892, 911, 932, 945, 980, 994, 1012, 1036, 1089, 1136, 1150, 1183, 1189, 1247, 1284, 1312, 1314, 1320, 1325, 1369, 1395, 1407, 1424, 1439, 1494, 1510, 1525, 1538, 1613, 1641, 1665, 1737, 3021, 3055, 3066, 3137, 3144, 3161, 3203, 3205, 3219, 3244, 3850
Zero-point energy: 528 kJ/mol
Entropy at 298.15 K (vibrations below 60 cm^-1 counted as 60): 510.8 J/(mol K)
Rotational constants (GHz): 3.691, 0.164, 0.157

## CCOc1ccc(/C=N\O/C=N/O)nc1, C9H11N3O3

26
CCOc1ccc(/C=N\O/C=N/O)nc1 C9H11N3O3
C 4.898 -0.377 -1.427
C 3.452 -0.033 -1.176
O 2.951 -0.973 -0.228
C 1.658 -0.852 0.136
C 0.767 0.098 -0.340
C -0.541 0.084 0.138
C -0.915 -0.875 1.076
C -2.241 -1.029 1.684
N -3.350 -0.406 1.540
O -3.258 0.636 0.597
C -4.459 1.258 0.509
N -4.557 2.206 -0.325
O -5.863 2.734 -0.269
N -0.041 -1.796 1.538
C 1.196 -1.780 1.081
H 5.322 0.317 -2.150
H 4.984 -1.387 -1.822
H 5.470 -0.314 -0.505
H 2.865 -0.098 -2.095
H 3.350 0.977 -0.772
H 1.061 0.839 -1.067
H -1.252 0.809 -0.218
H -2.308 -1.834 2.405
H -5.245 0.898 1.161
H -5.827 3.423 -0.934
H 1.882 -2.526 1.461

Vibrational wavenumbers, cm⁻¹: 26, 49, 60, 75, 82, 120, 135, 136, 214, 254, 263, 292, 307, 330, 347, 416, 425, 459, 507, 546, 573, 583, 639, 740, 767, 832, 836, 856, 874, 936, 941, 942, 943, 947, 980, 1021, 1035, 1088, 1148, 1164, 1189, 1209, 1229, 1274, 1287, 1313, 1317, 1338, 1352, 1405, 1429, 1432, 1444, 1494, 1503, 1510, 1531, 1619, 1634, 1678, 1725, 3020, 3056, 3065, 3138, 3144, 3179, 3191, 3192, 3220, 3264, 3858
Zero-point energy: 527 kJ/mol
Entropy at 298.15 K (vibrations below 60 cm^-1 counted as 60): 516.3 J/(mol K)
Rotational constants (GHz): 1.364, 0.213, 0.185